Distorted molecules, calculated positions (Å) and forces (eV/Å, ±0.009). Atoms in the order of the SMILES, hydrogens last

COC(CCF)(OC)OC(C)=O:

Energy above the relaxed shape: 11.947 eV

Positions:
C1 0.543 -1.412 2.209
O2 -0.222 -0.509 1.450
C3 -0.299 -0.261 0.046
C4 -1.677 0.555 -0.299
C5 -2.566 -0.207 -0.111
F6 -3.893 0.642 -0.172
O7 -0.379 -1.584 -0.506
C8 -0.159 -1.418 -1.917
O9 1.004 0.315 -0.362
C10 1.472 1.506 0.280
C11 2.538 1.804 -0.180
O12 0.591 2.134 1.087
H13 0.781 -2.458 1.622
H14 1.754 -0.842 1.737
H15 0.627 -1.528 3.277
H16 -1.424 0.966 -1.186
H17 -1.504 1.516 0.587
H18 -3.044 -1.097 -0.609
H19 -2.769 -0.253 1.073
H20 -1.123 -1.133 -2.406
H21 0.551 -0.689 -2.389
H22 -0.106 -2.461 -2.269
H23 3.416 1.389 -0.137
H24 2.877 2.885 0.258
H25 2.761 2.094 -1.274

Forces:
C1 6.778 -0.764 -7.051
O2 -3.453 1.247 1.046
C3 1.269 -2.521 3.071
C4 18.935 13.071 1.804
C5 -20.402 -11.073 7.598
F6 0.788 -0.266 -0.754
O7 1.694 3.123 -1.097
C8 -2.250 -1.455 -2.092
O9 -1.399 0.404 0.770
C10 -21.961 -3.858 8.373
C11 14.544 12.572 -7.007
O12 5.341 -2.772 -3.949
H13 -1.366 2.275 1.669
H14 -2.260 -1.909 2.268
H15 -1.216 0.960 0.155
H16 0.187 1.344 -3.209
H17 -0.856 -2.749 -2.717
H18 1.808 0.821 0.053
H19 1.081 -1.442 -2.440
H20 0.266 0.173 0.537
H21 0.057 -1.047 1.415
H22 0.897 0.553 -0.108
H23 4.337 -3.882 1.368
H24 -0.974 -2.214 -0.579
H25 -1.843 -0.592 0.875

N#C[C@@H](F)c1ccccc1:

Energy above the relaxed shape: 0.565 eV

Positions:
N1 -2.743 0.830 -2.378
C2 -2.319 0.887 -1.305
C3 -1.738 0.997 0.045
F4 -2.644 0.494 0.949
C5 -0.426 0.397 0.073
C6 0.705 0.837 -0.466
C7 1.928 0.185 -0.396
C8 2.033 -1.026 0.281
C9 0.912 -1.583 0.882
C10 -0.318 -0.936 0.812
H11 -1.605 2.058 0.267
H12 0.621 1.778 -0.994
H13 2.798 0.623 -0.865
H14 2.986 -1.531 0.339
H15 0.990 -2.523 1.409
H16 -1.191 -1.363 1.282

Forces:
N1 0.006 -0.019 -0.037
C2 -0.224 0.072 -0.015
C3 -1.224 1.702 -0.651
F4 0.400 -0.155 -0.025
C5 0.142 -6.561 3.839
C6 0.903 2.152 -1.432
C7 0.437 -0.793 0.344
C8 0.351 0.606 -0.451
C9 -0.995 0.318 0.084
C10 0.262 2.267 -1.408
H11 -0.340 0.152 -0.029
H12 0.390 0.166 -0.189
H13 -0.067 0.004 0.013
H14 0.018 0.007 -0.010
H15 -0.035 -0.010 0.012
H16 -0.021 0.091 -0.044

C=CCNC(=S)NCCl:

Energy above the relaxed shape: 7.384 eV

Positions:
C1 -1.510 2.449 1.712
C2 -0.547 1.956 1.005
C3 0.221 0.572 1.374
N4 0.177 -0.381 0.475
C5 1.263 -0.306 -0.391
S6 2.965 0.431 -0.372
N7 1.254 -1.185 -1.461
C8 0.164 -2.267 -1.882
Cl9 -1.351 -1.209 -2.393
H10 -1.614 3.422 1.311
H11 -2.103 1.984 2.351
H12 0.198 2.287 0.361
H13 1.149 0.494 1.821
H14 -0.648 -0.094 2.224
H15 -0.646 -0.587 0.101
H16 1.874 -1.209 -2.377
H17 -0.302 -2.511 -1.036
H18 0.354 -2.940 -2.354

Forces:
C1 1.672 2.965 -3.427
C2 4.416 -5.491 1.774
C3 -7.658 1.198 6.757
N4 6.791 -1.390 -4.751
C5 2.805 -1.790 -2.405
S6 -3.572 -0.461 0.937
N7 -1.020 -3.881 -4.577
C8 -3.370 18.819 10.443
Cl9 0.785 -0.899 -0.708
H10 -1.474 1.282 0.550
H11 -2.242 -1.821 2.886
H12 0.167 2.309 -1.635
H13 1.845 1.259 1.188
H14 2.357 2.467 -1.175
H15 -4.069 -1.273 -2.227
H16 -0.870 1.353 3.596
H17 -1.124 -1.685 3.454
H18 4.562 -12.965 -10.680

O=C(/C=C(/O)B(O)O)CC1CCC1:

Energy above the relaxed shape: 1.729 eV

Positions:
O1 0.809 1.159 1.296
C2 0.085 1.038 0.315
C3 0.414 1.306 -0.984
C4 1.563 1.729 -1.616
O5 1.512 1.868 -2.871
B6 2.861 2.057 -0.817
O7 3.159 1.919 0.507
O8 3.870 2.468 -1.724
C9 -1.326 0.452 0.629
C10 -1.403 -0.952 0.242
C11 -0.574 -1.921 1.126
C12 -1.712 -2.950 1.063
C13 -2.659 -1.761 0.641
H14 -0.506 1.233 -1.778
H15 2.502 2.153 -3.102
H16 2.370 1.681 0.954
H17 4.688 2.615 -1.258
H18 -2.078 1.049 0.036
H19 -1.647 0.578 1.574
H20 -1.225 -1.202 -0.798
H21 0.329 -2.315 0.733
H22 -0.540 -1.575 2.109
H23 -2.041 -3.577 1.903
H24 -1.634 -3.621 0.106
H25 -3.150 -1.371 1.519
H26 -3.466 -1.919 -0.029

Forces:
O1 1.059 0.294 0.655
C2 -2.082 -1.147 3.689
C3 -1.918 0.725 -5.969
C4 -1.903 -1.093 5.391
O5 3.823 1.514 -4.196
B6 2.590 0.244 -0.144
O7 1.273 0.922 -2.677
O8 -1.291 -0.427 0.861
C9 0.313 2.270 -4.944
C10 -0.280 -2.337 0.249
C11 -1.181 -1.188 -1.166
C12 -1.414 -0.794 -2.739
C13 0.480 -0.410 1.346
H14 2.179 -0.087 2.018
H15 -2.871 -0.680 0.038
H16 -1.972 -0.778 1.454
H17 0.381 0.125 0.055
H18 0.621 -0.490 0.190
H19 -0.240 0.453 3.533
H20 0.311 0.467 -0.299
H21 1.140 0.156 0.008
H22 0.649 0.785 1.503
H23 0.446 0.339 -0.155
H24 0.157 0.974 1.845
H25 0.124 0.449 0.554
H26 -0.396 -0.286 -1.102

C/C(=C/N(C)C)C(F)(F)F:

Energy above the relaxed shape: 0.374 eV

Positions:
C1 2.427 -0.137 -1.027
C2 1.022 0.206 -0.620
C3 0.331 -0.565 0.189
N4 -0.865 -0.507 0.827
C5 -1.674 0.703 0.923
C6 -1.575 -1.758 1.145
C7 0.577 1.546 -1.161
F8 1.284 1.939 -2.235
F9 -0.713 1.498 -1.552
F10 0.596 2.535 -0.266
H11 2.541 -0.222 -2.075
H12 2.719 -1.095 -0.533
H13 3.192 0.634 -0.627
H14 0.833 -1.585 0.378
H15 -1.047 1.591 0.949
H16 -2.257 0.628 1.820
H17 -2.353 0.774 0.022
H18 -2.107 -1.647 2.074
H19 -2.274 -1.999 0.313
H20 -0.804 -2.553 1.249

Forces:
C1 1.317 0.131 2.452
C2 1.457 2.430 -1.633
C3 -0.217 -3.611 1.211
N4 -0.493 0.304 0.668
C5 -0.219 -0.456 -1.593
C6 1.098 0.227 -1.151
C7 -0.897 -0.933 -0.010
F8 -0.035 -0.080 0.502
F9 -0.130 -0.076 -0.464
F10 0.652 0.546 0.255
H11 0.187 -0.040 -1.049
H12 -0.204 0.621 -0.528
H13 -1.216 -1.051 -0.755
H14 -0.735 1.630 -0.201
H15 -0.073 -0.171 0.096
H16 -0.330 0.097 0.395
H17 0.480 0.120 1.026
H18 -0.244 0.030 0.259
H19 0.311 -0.108 0.623
H20 -0.709 0.387 -0.104

CC(=O)OC[C@@H](CC=O)N(C)C:

Energy above the relaxed shape: 0.145 eV

Positions:
C1 -0.189 -3.493 -1.309
C2 0.590 -2.414 -0.620
O3 1.679 -2.022 -0.954
O4 -0.093 -1.949 0.442
C5 0.438 -0.791 1.087
C6 -0.317 0.447 0.624
C7 0.140 1.660 1.441
C8 -0.403 1.705 2.842
O9 -1.155 0.888 3.315
N10 -0.216 0.613 -0.822
C11 -1.288 1.431 -1.351
C12 1.074 1.096 -1.282
H13 -0.510 -4.240 -0.587
H14 0.423 -3.946 -2.081
H15 -1.081 -3.053 -1.752
H16 1.503 -0.715 0.879
H17 0.277 -0.935 2.153
H18 -1.371 0.271 0.846
H19 1.144 1.715 1.501
H20 -0.171 2.592 0.958
H21 -0.071 2.570 3.446
H22 -1.238 2.483 -1.028
H23 -1.240 1.422 -2.440
H24 -2.250 1.023 -1.047
H25 1.872 0.464 -0.900
H26 1.268 2.141 -0.998
H27 1.102 1.034 -2.368

Forces:
C1 0.011 0.003 -0.014
C2 0.011 0.003 -0.022
O3 -0.015 -0.009 0.004
O4 0.007 0.022 0.015
C5 -0.043 0.009 0.034
C6 -0.088 -0.023 0.023
C7 -3.379 -0.172 -0.215
C8 -0.064 0.027 -0.013
O9 -0.019 -0.016 0.023
N10 0.005 -0.012 0.016
C11 0.033 0.028 -0.039
C12 -0.006 -0.036 -0.009
H13 -0.005 -0.008 0.002
H14 -0.006 0.001 0.011
H15 0.007 0.002 0.002
H16 0.028 -0.007 -0.004
H17 0.008 0.004 -0.033
H18 0.018 -0.013 -0.015
H19 3.608 0.184 0.196
H20 -0.084 0.002 -0.001
H21 0.006 -0.013 0.001
H22 -0.005 -0.003 0.003
H23 -0.002 -0.001 0.015
H24 -0.028 -0.011 0.009
H25 -0.004 0.004 -0.003
H26 0.003 0.026 0.006
H27 0.004 0.008 0.004

NCc1ccc(OS(=O)(=O)O)cc1:

Energy above the relaxed shape: 1.480 eV

Positions:
N1 1.666 -0.408 3.121
C2 1.207 -1.426 2.260
C3 0.442 -0.883 1.063
C4 0.566 -1.413 -0.178
C5 -0.211 -0.956 -1.372
C6 -1.138 0.061 -1.055
O7 -1.855 0.552 -2.026
S8 -1.234 1.681 -3.113
O9 -2.223 1.966 -3.947
O10 0.070 1.180 -3.421
O11 -1.054 2.908 -2.082
C12 -1.292 0.621 0.226
C13 -0.547 0.079 1.262
H14 2.346 0.132 2.652
H15 2.046 -0.821 3.937
H16 1.968 -2.172 1.859
H17 0.467 -2.124 2.800
H18 1.243 -2.244 -0.423
H19 -0.002 -1.402 -2.270
H20 -0.086 2.857 -1.756
H21 -1.992 1.393 0.312
H22 -0.548 0.464 2.284

Forces:
N1 -0.773 0.234 0.393
C2 -1.358 -3.021 -1.218
C3 -0.409 -0.214 0.622
C4 -0.542 -0.624 -4.154
C5 0.493 1.030 6.531
C6 3.039 -1.671 1.004
O7 -2.611 2.723 -4.274
S8 6.308 -3.135 7.996
O9 -5.384 1.558 -4.860
O10 -0.876 0.773 -0.546
O11 2.154 -0.626 -0.258
C12 1.257 -1.947 -0.327
C13 0.388 1.122 0.821
H14 0.906 0.686 -0.261
H15 0.519 -0.058 0.788
H16 -0.430 0.973 0.410
H17 0.993 1.150 -0.398
H18 -0.038 0.449 0.512
H19 0.018 -0.637 -2.154
H20 -2.241 0.101 -0.713
H21 -0.872 0.969 0.418
H22 -0.539 0.167 -0.332

O=C(O)CC(=O)O/N=C/O:

Energy above the relaxed shape: 0.899 eV

Positions:
O1 1.839 -3.055 -1.721
C2 0.877 -2.503 -1.161
O3 -0.424 -2.984 -1.404
C4 1.019 -1.074 -0.574
C5 -0.246 -0.331 -0.187
O6 -1.364 -0.723 -0.285
O7 0.146 0.788 0.360
N8 -0.895 1.540 0.833
C9 -0.474 2.704 1.266
O10 -1.332 3.516 1.808
H11 -0.978 -2.298 -0.998
H12 1.693 -0.440 -1.281
H13 1.738 -1.326 0.248
H14 0.618 2.947 1.377
H15 -2.265 3.266 1.654

Forces:
O1 -2.341 1.243 2.378
C2 0.135 -0.922 -4.332
O3 2.530 0.888 1.149
C4 1.995 -1.007 -0.727
C5 1.715 -1.465 0.116
O6 -1.064 -0.350 -0.307
O7 1.318 1.158 0.257
N8 -0.808 2.745 0.827
C9 1.086 -3.271 -0.458
O10 -1.076 1.497 0.431
H11 -0.651 -0.081 0.004
H12 -1.445 -1.203 0.980
H13 -0.909 0.949 0.005
H14 -1.328 0.063 -0.292
H15 0.846 -0.244 -0.032